**Reaction enthalpies from bond strengths, calculated (isolated molecules, 298.15 K, bond dissociation enthalpies in kcal/mol, ±0.5 kcal/mol)**

COCC(=O)CC=O + OO (hydrogen peroxide) -> O=CCC(=O)O + COCO; broken C-C in COCC(=O)CC=O 80.7, O-O in OO (hydrogen peroxide) 50.1; formed C-O in O=CCC(=O)O 109.4, C-O in COCO 97.7; ΔH 130.8 - 207.1 = -76.3 kcal/mol

C#CCC(C=C)CC(C)C=C + C (methane) -> C#CC (propyne) + C=CC(C)CC(C)C=C; broken C-C in C#CCC(C=C)CC(C)C=C 125.6, C-H in C (methane) 104.7; formed C-C in C#CC (propyne) 126.2, C-H in C=CC(C)CC(C)C=C 101.8; ΔH 230.3 - 228.0 = 2.3 kcal/mol